Computed tautomers (gas phase, 298.15 K, ±1.5 kJ/mol)

tautomer A	tautomer B	ΔH (A to B) (kJ/mol)	ΔG (A to B) (kJ/mol)	B at equilibrium (%)
O=c1[nH]cccc1S	Oc1ncccc1S	9	8	4
O=C1NC=CCC1=S	Oc1ncccc1S	-86	-85	>99
OC1=NC=CCC1=S	Oc1ncccc1S	-113	-113	>99
S=c1cccc[nH]1	Sc1ccccn1	-6	-8	96
S=C1CC=CC=N1	Sc1ccccn1	-118	-118	>99
S=C1C=NC=CC1	Sc1cccnc1	-116	-115	>99
S=c1[nH]cccc1Cl	Sc1ncccc1Cl	-14	-15	>99
C#CC1=CCC(S)=N1	C#Cc1ccc(S)[nH]1	-56	-56	>99
C#CC1=CCC(=S)N1	C#Cc1ccc(S)[nH]1	-25	-26	>99
CC(C)=C1C=CC=N1	C=C(C)c1ccc[nH]1	-33	-32	>99
C=CC1=CCC(O)=N1	C=Cc1ccc(O)[nH]1	-11	-14	>99
CC=C1C=CC(=O)N1	C=Cc1ccc(O)[nH]1	58	59	<1
CCC1=NC(=O)C=C1	C=Cc1ccc(O)[nH]1	-6	-5	89
C=CC1=CCC(=O)N1	C=Cc1ccc(O)[nH]1	34	34	<1
CC=C1C=CC=N1	C=Cc1ccc[nH]1	-37	-37	>99